Proton affinities, calculated (isolated molecules, 298.15 K, ±0.02 eV)

**CC(=N)c1ccco1**

ion formed: atom; proton affinity (eV)
- CC(=[NH2+])c1ccco1: N; 10.001

**CC(=N)c1cccs1**

- CC(=[NH2+])c1cccs1: N; 9.934

**CC(=O)CCC(=N)N**

- CC(=O)CCC(N)=[NH2+]: N; 10.407

**CC(=O)CCC=N**

- CC(=O)CCC=[NH2+]: N; 9.774

**CC(=O)NCC(=N)O**

- CC(=O)NCC(=[NH2+])O: N; 10.001
- CC(=[OH+])NCC(=N)O: O; 9.083

**CC(=O)NCC=N**

- CC(=O)NCC=[NH2+]: N; 9.632
- CC(=[OH+])NCC=N: O; 9.434

**CC(=O)OCC(=N)O**

- CC(=O)OCC(=[NH2+])O: N; 9.660
- CC(=[OH+])OCC(=N)O: O; 8.534

**CC(=O)OCC=N**

- CC(=O)OCC=[NH2+]: N; 9.403
- CC(=[OH+])OCC=N: O; 8.722